Calculated deprotonation enthalpies (gas phase, 298.15 K, ±0.5 kcal/mol)

C=COC(C=C)C=CS(C)(=O)=O

ion formed,atom,deprotonation enthalpy (kcal/mol)
C=COC(C=C)C=CS([CH2-])(=O)=O,C,359.3

C=COC(C=CB(O)O)C1CCC1

ion formed,atom,deprotonation enthalpy (kcal/mol)
C=COC(C=CB([O-])O)C1CCC1,O,351.9

C=COC(C=CB(O)O)CCO

ion formed,atom,deprotonation enthalpy (kcal/mol)
C=COC(C=CB([O-])O)CCO,O,349.3
C=COC(C=CB(O)O)CC[O-],O,365.3

C=COC(C=CB(O)O)CN

ion formed,atom,deprotonation enthalpy (kcal/mol)
C=COC(C=CB([O-])O)CN,O,352.2

C=COC(C=CB(O)O)c1ccc(F)cc1

ion formed,atom,deprotonation enthalpy (kcal/mol)
C=COC(C=CB([O-])O)c1ccc(F)cc1,O,347.3

C=COC(C=CC#N)CC(=O)O

ion formed,atom,deprotonation enthalpy (kcal/mol)
C=COC(C=CC#N)CC(=O)[O-],O,330.6
C=COC(C=CC#N)[CH-]C(=O)O,C,344.4

C=COC(C=CC#N)CN

ion formed,atom,deprotonation enthalpy (kcal/mol)
C=COC(C=CC#N)C[NH-],N,377.5